Calculated isomers (isolated molecules, 298.15 K):

**C7H8S (±0.18 kcal/mol)**

isomer: ΔH relative to the lowest isomer listed (kcal/mol)
CC#C/C=C/C=C\S: 0.7
CC#C/C=C/C=C/S: 0.5
CC#C/C=C\C=C/S: 0.3
CC#C/C=C\C=C\S: 0.0

**C6H7ClOS (±0.19 kcal/mol)**

C=C/C=C(/CCl)C(=O)S: 2.3
C=C/C=C(\CCl)C(=O)S: 0.0

**C4H3ClN2O3 (±0.5 kcal/mol)**

O=[N+]([O-])c1cc(CCl)on1: 109.8
O=[N+]([O-])Cc1cnoc1Cl: 105.1
COC(=O)c1nc(Cl)no1: 39.1
O=C1CC(=O)N(Cl)C(=O)N1: 0.0

**C14H16N4O4S2 (±0.3 kcal/mol)**

CO/N=C/c1c(CO)c(S(C)(=O)=O)nc(N)c1Sc1ccccn1: 0.7
CO/N=C\c1c(CO)c(S(C)(=O)=O)nc(N)c1Sc1ccccn1: 0.0

**C17H23FO (±0.3 kcal/mol)**

Fc1cccc(OC[C@]23CCCCC[C@@H]2CCC3)c1: 2.6
Fc1cccc(OC[C@]23CCCCC[C@H]2CCC3)c1: 0.0

**C6H12N2OS (±0.2 kcal/mol)**

NN[C@H]1C[C@@H]2OCC[C@H]2S1: 12.9
NN[C@H]1C[C@H]2OCC[C@@H]2S1: 12.0
NN[C@H]1C[C@@H]2OCC[C@@H]2S1: 1.7
NN[C@H]1C[C@H]2OCC[C@H]2S1: 0.0

**C13H13F3 (±0.3 kcal/mol)**

FC(F)(F)c1ccc([C@H]2[C@H]3CCC[C@H]32)cc1: 2.0
FC(F)(F)c1ccc([C@@H]2[C@H]3CCC[C@H]32)cc1: 0.0

**C15H24N4 (±0.3 kcal/mol)**

C[C@H]1CC[C@H]2C[C@@H](CNc3ccncn3)CC[C@H]2N1: 9.7
C[C@H]1CC[C@H]2C[C@H](CNc3ccncn3)CC[C@H]2N1: 8.3
C[C@H]1CC[C@@H]2C[C@H](CNc3ccncn3)CC[C@@H]2N1: 3.5
C[C@H]1CC[C@@H]2C[C@H](CNc3ccncn3)CC[C@H]2N1: 0.0